# Bond dissociation enthalpies, computed (isolated molecules, 298.15 K, some bonds left out, ±0.02 eV)

## CC(=O)CNC(N)=O

bond	radicals formed	bond dissociation enthalpy (eV)
C-C	methyl radical, [CH3] + NC(=O)NC[C]=O	3.770
C-C	acetyl radical, C[C]=O + [CH2]NC(N)=O	3.421
C-N	[CH2]C(C)=O + [NH]C(N)=O	3.796
C-N	CC(=O)C[NH] + N[C]=O	4.141
C-N	CC(=O)CN[C]=O + amino radical, [NH2]	4.227
C-H	[CH2]C(=O)CNC(N)=O + hydrogen atom, [H]	4.179
C-H	CC(=O)[CH]NC(N)=O + hydrogen atom, [H]	3.492
N-H	CC(=O)C[N]C(N)=O + hydrogen atom, [H]	4.571
N-H	CC(=O)CNC([NH])=O + hydrogen atom, [H]	4.696

## N#Cc1cc(N)n[nH]1

bond	radicals formed	bond dissociation enthalpy (eV)
C-C	[C]#N + Nc1c[c][nH]n1	5.989
C-N	N#Cc1c[c]n[nH]1 + amino radical, [NH2]	4.791
C-H	N#Cc1[c]c(N)n[nH]1 + hydrogen atom, [H]	5.285
N-H	N#Cc1cc([NH])n[nH]1 + hydrogen atom, [H]	4.016
N-H	N#CC1=CC(N)=N[N]1 + hydrogen atom, [H]	4.009

## C=CC(OC=N)C(N)=O

bond	radicals formed	bond dissociation enthalpy (eV)
C-C	vinyl radical, [CH]=C + N=CO[CH]C(N)=O	4.013
C-O	C=C[CH]C(N)=O + N=C[O]	2.721
C-O	C=CC([O])C(N)=O + [CH]=N	4.157
C-C	C=C[CH]OC=N + N[C]=O	3.033
C-N	C=CC([C]=O)OC=N + amino radical, [NH2]	4.332
C-H	[CH]=CC(OC=N)C(N)=O + hydrogen atom, [H]	4.857
C-H	C=[C]C(OC=N)C(N)=O + hydrogen atom, [H]	4.811
C-H	C=C[C](OC=N)C(N)=O + hydrogen atom, [H]	3.557
C-H	C=CC(O[C]=N)C(N)=O + hydrogen atom, [H]	4.385
N-H	C=CC(OC=[N])C(N)=O + hydrogen atom, [H]	4.322
N-H	C=CC(OC=N)C([NH])=O + hydrogen atom, [H]	4.894

## CC(=O)CCOO

bond	radicals formed	bond dissociation enthalpy (eV)
C-C	methyl radical, [CH3] + O=[C]CCOO	3.726
C-C	acetyl radical, C[C]=O + [CH2]COO	3.696
C-O	[CH2]CC(C)=O + [O]O	3.077
O-O	CC(=O)CC[O] + hydroxyl radical, [OH]	1.971
C-H	[CH2]C(=O)CCOO + hydrogen atom, [H]	4.162
C-H	CC(=O)[CH]COO + hydrogen atom, [H]	4.045
O-H	CC(=O)CCO[O] + hydrogen atom, [H]	3.746

## OCc1csnc1Cl

bond	radicals formed	bond dissociation enthalpy (eV)
C-O	hydroxyl radical, [OH] + [CH2]c1csnc1Cl	3.574
C-C	[CH2]O + Clc1[c]csn1	4.550
C-Cl	OCc1[c]nsc1 + chlorine atom, [Cl]	4.132
O-H	[O]Cc1csnc1Cl + hydrogen atom, [H]	4.572
C-H	O[CH]c1csnc1Cl + hydrogen atom, [H]	3.648
C-H	OCc1[c]snc1Cl + hydrogen atom, [H]	5.112

## CCC(C)CCOC

bond	radicals formed	bond dissociation enthalpy (eV)
C-C	methyl radical, [CH3] + [CH2]C(C)CCOC	3.860
C-C	ethyl radical, [CH2]C + C[CH]CCOC	3.756
C-C	CC[CH]CCOC + methyl radical, [CH3]	3.808
C-C	C[CH]CC + [CH2]COC	3.806
C-C	[CH2]C(C)CC + [CH2]OC	3.740
C-O	[CH2]CC(C)CC + methoxy radical, C[O]	3.725
C-O	CCC(C)CC[O] + methyl radical, [CH3]	3.630
C-H	[CH2]CC(C)CCOC + hydrogen atom, [H]	4.387
C-H	C[CH]C(C)CCOC + hydrogen atom, [H]	4.278
C-H	CC[C](C)CCOC + hydrogen atom, [H]	4.195
C-H	[CH2]C(CC)CCOC + hydrogen atom, [H]	4.384
C-H	CCC(C)[CH]COC + hydrogen atom, [H]	4.318
C-H	CCC(C)C[CH]OC + hydrogen atom, [H]	4.105
C-H	[CH2]OCCC(C)CC + hydrogen atom, [H]	4.166

## N#CC1CCCC1C#N

bond	radicals formed	bond dissociation enthalpy (eV)
C-C	[C]#N + N#CC1[CH]CCC1	5.042
C-H	N#C[C]1CCCC1C#N + hydrogen atom, [H]	3.909
C-H	N#CC1[CH]CCC1C#N + hydrogen atom, [H]	4.271
C-H	N#CC1C[CH]CC1C#N + hydrogen atom, [H]	4.218

## CC(C)c1cnsc1

bond	radicals formed	bond dissociation enthalpy (eV)
C-C	methyl radical, [CH3] + C[CH]c1cnsc1	3.356
C-C	isopropyl radical, C[CH]C + [c]1cnsc1	4.532
C-H	[CH2]C(C)c1cnsc1 + hydrogen atom, [H]	4.415
C-H	C[C](C)c1cnsc1 + hydrogen atom, [H]	3.770
C-H	CC(C)c1[c]nsc1 + hydrogen atom, [H]	4.763
C-H	CC(C)c1[c]snc1 + hydrogen atom, [H]	5.065